**Conformers (computed, gas phase, atoms numbered as in the SMILES, hydrogens last, ±0.1 kcal/mol)**

CO/C=C/C(=O)OCS

{"conformer": "1", "shape": "C1-O2-C3-C4 0°; C3-C4-C5-O6 0°; C4-C5-O7-C8 -179°; C5-O7-C8-S9 78°; O7-C8-S9-H17 -78°", "energy_above_the_lowest_kcal_per_mol": 0.00}
{"conformer": "2", "shape": "C1-O2-C3-C4 0°; C3-C4-C5-O6 -177°; C4-C5-O7-C8 -177°; C5-O7-C8-S9 77°; O7-C8-S9-H17 -79°", "energy_above_the_lowest_kcal_per_mol": 0.54}
{"conformer": "3", "shape": "C1-O2-C3-C4 180°; C3-C4-C5-O6 0°; C4-C5-O7-C8 179°; C5-O7-C8-S9 -78°; O7-C8-S9-H17 78°", "energy_above_the_lowest_kcal_per_mol": 2.06}
{"conformer": "4", "shape": "C1-O2-C3-C4 0°; C3-C4-C5-O6 1°; C4-C5-O7-C8 180°; C5-O7-C8-S9 177°; O7-C8-S9-H17 74°", "energy_above_the_lowest_kcal_per_mol": 2.36}

C[C@@H](N)C(=O)NCCC(=O)O

{"conformer": "1", "shape": "C1-C2-N3-H16 -160°; C1-C2-C4-O5 76°; C2-C4-N6-C7 -179°; C4-N6-C7-C8 80°; N6-C7-C8-C9 64°", "energy_above_the_lowest_kcal_per_mol": 0.00}
{"conformer": "2", "shape": "C1-C2-N3-H16 -75°; C1-C2-C4-O5 37°; C2-C4-N6-C7 180°; C4-N6-C7-C8 -80°; N6-C7-C8-C9 -65°", "energy_above_the_lowest_kcal_per_mol": 0.38}
{"conformer": "3", "shape": "C1-C2-N3-H16 -159°; C1-C2-C4-O5 74°; C2-C4-N6-C7 177°; C4-N6-C7-C8 -72°; N6-C7-C8-C9 -178°", "energy_above_the_lowest_kcal_per_mol": 1.48}
{"conformer": "4", "shape": "C1-C2-N3-H16 -159°; C1-C2-C4-O5 74°; C2-C4-N6-C7 175°; C4-N6-C7-C8 75°; N6-C7-C8-C9 179°", "energy_above_the_lowest_kcal_per_mol": 1.59}
{"conformer": "5", "shape": "C1-C2-N3-H16 -82°; C1-C2-C4-O5 42°; C2-C4-N6-C7 -178°; C4-N6-C7-C8 67°; N6-C7-C8-C9 -124°; hydrogen bond O11-H···O5 1.74 Å", "energy_above_the_lowest_kcal_per_mol": 1.64}

O=CCCCC=O

{"conformer": "1", "shape": "O1-C2-C3-C4 -2°; C2-C3-C4-C5 -69°; C3-C4-C5-C6 -69°; C4-C5-C6-O7 -2°", "energy_above_the_lowest_kcal_per_mol": 0.00}
{"conformer": "2", "shape": "O1-C2-C3-C4 -2°; C2-C3-C4-C5 176°; C3-C4-C5-C6 68°; C4-C5-C6-O7 2°", "energy_above_the_lowest_kcal_per_mol": 0.73}
{"conformer": "3", "shape": "O1-C2-C3-C4 102°; C2-C3-C4-C5 -69°; C3-C4-C5-C6 -73°; C4-C5-C6-O7 -6°", "energy_above_the_lowest_kcal_per_mol": 1.54}
{"conformer": "4", "shape": "O1-C2-C3-C4 0°; C2-C3-C4-C5 180°; C3-C4-C5-C6 180°; C4-C5-C6-O7 0°", "energy_above_the_lowest_kcal_per_mol": 1.68}
{"conformer": "5", "shape": "O1-C2-C3-C4 113°; C2-C3-C4-C5 -62°; C3-C4-C5-C6 83°; C4-C5-C6-O7 7°", "energy_above_the_lowest_kcal_per_mol": 1.72}